Effects of one substituent, computed (gas phase, 298.15 K, machine-learned potential, ±1.8 kJ/mol)

Bond dissociation enthalpy

| substituent | molecule | product | bond dissociation enthalpy (kJ/mol) |
| --- | --- | --- | --- |
| chloro | O=C1CCCC1Cl | O=C1[CH]CCC1Cl + [H] | 381 |
| 2-thienyl | O=C1CCCC1c1cccs1 | O=C1[CH]CCC1c1cccs1 + [H] | 383 |
| propargyl | C#CCC1CCCC1=O | C#CCC1CC[CH]C1=O + [H] | 383 |
| 4-methylphenyl | Cc1ccc(C2CCCC2=O)cc1 | Cc1ccc(C2CC[CH]C2=O)cc1 + [H] | 383 |
| isopropyl | CC(C)C1CCCC1=O | CC(C)C1CC[CH]C1=O + [H] | 383 |
| vinyl | C=CC1CCCC1=O | C=CC1CC[CH]C1=O + [H] | 384 |
| silyl | O=C1CCCC1[SiH3] | O=C1[CH]CCC1[SiH3] + [H] | 385 |
| allyl | C=CCC1CCCC1=O | C=CCC1CC[CH]C1=O + [H] | 385 |

| substituent | molecule | product | bond dissociation enthalpy (kJ/mol) |
| --- | --- | --- | --- |
| bromo | NCCCBr | NC[CH]CBr + [H] | 405 |
| dimethylphosphino | CP(C)CCCN | CP(C)C[CH]CN + [H] | 405 |
| methylsulfonyl | CS(=O)(=O)CCCN | CS(=O)(=O)C[CH]CN + [H] | 409 |
| 4-nitrophenyl | NCCCc1ccc([N+](=O)[O-])cc1 | NC[CH]Cc1ccc([N+](=O)[O-])cc1 + [H] | 416 |
| dimethylamino | CN(C)CCCN | CN(C)C[CH]CN + [H] | 418 |
| formyl | NCCCC=O | NC[CH]CC=O + [H] | 419 |
| acetoxy | CC(=O)OCCCN | CC(=O)OC[CH]CN + [H] | 420 |
| phenoxy | NCCCOc1ccccc1 | NC[CH]COc1ccccc1 + [H] | 420 |

Deprotonation enthalpy

| substituent | molecule | product | deprotonation enthalpy (kJ/mol) |
| --- | --- | --- | --- |
| carboxy | O=C(O)C(CF)C(=O)O | O=C([O-])C(CF)C(=O)O | 1320 |
| carboxymethyl | O=C(O)CC(CF)C(=O)O | O=C(O)CC(CF)C(=O)[O-] | 1343 |
| amino | NC(CF)C(=O)O | NC(CF)C(=O)[O-] | 1403 |
| 4-aminophenyl | Nc1ccc(C(CF)C(=O)O)cc1 | Nc1ccc(C(CF)C(=O)[O-])cc1 | 1412 |
| methyl | CC(CF)C(=O)O | CC(CF)C(=O)[O-] | 1417 |
| H | O=C(O)CCF | O=C([O-])CCF | 1420 |